Relaxed molecules: computed positions (Å); atoms in the order of the SMILES, hydrogens last

C1: at (-0.848, -1.824, 0.363)
S2: at (-0.782, -0.261, 1.242)
O3: at (0.595, -0.175, 1.817)
C4: at (-0.787, 0.822, -0.200)
Si5: at (0.956, 1.025, -0.905)
O6: at (1.935, 1.693, 0.208)
H7: at (-1.816, -1.917, -0.126)
H8: at (-0.034, -1.870, -0.356)
H9: at (-0.733, -2.601, 1.115)
H10: at (-1.138, 1.793, 0.151)
H11: at (-1.507, 0.443, -0.928)
H12: at (0.875, 1.947, -2.049)
H13: at (1.419, -0.294, -1.381)
H14: at (1.863, 1.221, 1.049)

Bonds of each atom but hydrogen, with their lengths:
C1: S2 1.794, H7 1.088, H8 1.087, H9 1.087
S2: C1 1.794, O3 1.495, C4 1.803
O3: S2 1.495
C4: S2 1.803, Si5 1.891, H10 1.091, H11 1.092
Si5: C4 1.891, O6 1.626, H12 1.472, H13 1.477
O6: Si5 1.626, H14 0.967

Double bond: S2=O3

SMILES: C[S@@](=O)C[SiH2]O


C1: at (0.833, -2.876, -0.733)
S2: at (1.297, -1.154, -0.474)
C3: at (-0.101, -0.521, 0.405)
C4: at (0.038, 0.540, 1.215)
C5: at (1.316, 1.265, 1.515)
C6: at (1.355, 2.564, 0.725)
C7: at (1.768, 2.460, -0.720)
O8: at (1.046, 3.617, 1.235)
C9: at (-1.418, -1.160, 0.146)
C10: at (-2.675, -0.341, 0.112)
C11: at (-2.117, -0.912, -1.163)
H12: at (0.702, -3.394, 0.213)
H13: at (1.664, -3.325, -1.270)
H14: at (-0.066, -2.952, -1.337)
H15: at (-0.858, 0.940, 1.672)
H16: at (2.172, 0.642, 1.252)
H17: at (1.360, 1.525, 2.571)
H18: at (2.822, 2.182, -0.771)
H19: at (1.616, 3.412, -1.218)
H20: at (1.207, 1.671, -1.222)
H21: at (-1.525, -2.161, 0.544)
H22: at (-2.589, 0.725, 0.256)
H23: at (-3.571, -0.786, 0.518)
H24: at (-1.638, -0.224, -1.843)
H25: at (-2.639, -1.734, -1.629)

Bonds of each atom but hydrogen, with their lengths:
C1: S2 1.802, H12 1.086, H13 1.087, H14 1.086
S2: C1 1.802, C3 1.769
C3: S2 1.769, C4 1.342, C9 1.487
C4: C3 1.342, C5 1.500, H15 1.082
C5: C4 1.500, C6 1.521, H16 1.091, H17 1.088
C6: C5 1.521, C7 1.506, O8 1.210
C7: C6 1.506, H18 1.091, H19 1.085, H20 1.091
O8: C6 1.210
C9: C3 1.487, C10 1.501, C11 1.505, H21 1.083
C10: C9 1.501, C11 1.504, H22 1.079, H23 1.080
C11: C9 1.505, C10 1.504, H24 1.079, H25 1.080

Double bonds: C3=C4, C6=O8

C3=C4 Z: S2 and C5 on the same side

SMILES: CS/C(=C\CC(C)=O)C1CC1